# Computed geometry and vibrations (isolated molecules, Å, at the energy minimum)

## C=C[C@H]1CC[C@]1(CN)N(O)C(F)(F)F, C8H13F3N2O

27
C=C[C@H]1CC[C@]1(CN)N(O)C(F)(F)F
C -1.3186 0.4529 1.6649
O 0.9516 -1.8799 0.5744
H 0.4335 2.0135 -0.0816
H -1.1042 -0.4708 -2.3992
F 1.4469 -0.9384 -2.7295
H -1.9775 1.8329 -0.5678
C -1.2997 -0.0761 0.2727
C 0.0066 -0.0256 -0.5824
H -1.5588 0.1491 3.7389
H 1.4780 -1.1577 0.9779
N 0.6018 -1.3619 -0.6945
H -1.6903 -1.3563 2.6718
H -3.0006 0.4883 -1.0951
C -1.9883 0.7734 -0.8227
C -1.5349 -0.2887 2.7510
C 0.9830 1.0696 -0.1653
H -1.1731 1.5248 1.7776
C -0.8542 0.3956 -1.7937
H 1.7165 1.2012 -0.9596
H 1.1591 0.9556 1.8836
H 2.5820 1.2023 1.1199
F 1.9663 -2.7995 -1.7633
N 1.7012 0.7114 1.0659
F 2.8656 -0.9725 -1.1100
H -0.4448 1.1765 -2.4313
H -1.6609 -1.1033 0.2535
C 1.7138 -1.5166 -1.5561

Vibrational wavenumbers, cm⁻¹: 59, 65, 87, 99, 148, 170, 230, 247, 254, 268, 292, 294, 337, 343, 383, 404, 431, 478, 530, 578, 612, 662, 686, 696, 763, 809, 812, 848, 871, 913, 949, 965, 977, 993, 997, 1029, 1058, 1065, 1074, 1117, 1154, 1165, 1182, 1211, 1232, 1248, 1261, 1270, 1290, 1303, 1321, 1326, 1343, 1360, 1422, 1467, 1483, 1504, 1511, 1565, 1650, 1689, 3006, 3064, 3081, 3092, 3098, 3117, 3129, 3147, 3149, 3238, 3448, 3518, 3607
Zero-point energy: 5.905 eV
Entropy at 298.15 K (vibrations below 60 cm^-1 counted as 60): 482.3 J/(mol K)
Rotational constants (GHz): 1.114, 0.531, 0.478

## C=C[C@H]1CC[C@@]1(CN)N(O)C(F)(F)F, C8H13F3N2O

27
C=C[C@H]1CC[C@@]1(CN)N(O)C(F)(F)F
C 0.3992 -1.0401 -1.8852
H 0.0323 1.7254 -1.9399
H 1.7255 -2.1928 1.6978
F -0.3156 2.7893 1.9719
H 2.1816 -1.2932 -0.4962
H -0.9722 -1.1479 1.5670
H -2.9578 1.0610 -1.9611
C -0.8619 1.1386 -1.7628
H -0.2210 -2.2703 0.4474
O 1.7598 1.0773 1.4466
C -0.4777 1.5053 1.6904
C -0.0448 -1.3690 1.0414
C -2.0465 1.6174 -2.1376
H 1.9637 0.3273 -1.1712
H -1.6346 -0.6751 -0.9592
F -0.4864 0.8591 2.8771
H 0.1979 -2.1078 -1.8287
H 1.7458 0.2514 1.9720
H 0.5721 -0.7660 -2.9224
N 1.0259 -1.5464 2.0356
C 0.2904 -0.2159 0.1000
C -0.6696 -0.1977 -1.1320
N 0.5116 1.0641 0.7789
H -2.1356 2.5793 -2.6206
F -1.6840 1.3317 1.1503
C 1.4466 -0.5737 -0.8524
H 0.6556 -1.9313 2.8929

Vibrational wavenumbers, cm⁻¹: 62, 80, 93, 98, 140, 172, 198, 238, 254, 270, 288, 303, 336, 358, 365, 400, 418, 470, 519, 576, 619, 681, 704, 722, 740, 789, 831, 870, 879, 917, 933, 934, 960, 991, 1013, 1019, 1027, 1062, 1069, 1083, 1146, 1171, 1173, 1214, 1226, 1244, 1259, 1274, 1284, 1296, 1314, 1326, 1344, 1358, 1414, 1466, 1488, 1502, 1515, 1556, 1656, 1694, 3024, 3070, 3076, 3081, 3109, 3130, 3143, 3146, 3160, 3238, 3485, 3521, 3605
Zero-point energy: 5.901 eV
Entropy at 298.15 K (vibrations below 60 cm^-1 counted as 60): 481.6 J/(mol K)
Rotational constants (GHz): 0.872, 0.701, 0.496

## C[C@H](OO)C1CC1, C5H10O2

17
C[C@H](OO)C1CC1
H -2.4862 -0.0523 -1.0873
H -1.4731 -2.2367 -0.3514
C -0.6349 -0.2359 0.1339
C 0.7349 0.3706 0.2280
H -1.2008 -0.1991 1.0566
H 0.0513 -1.8201 -1.2548
C 1.5729 -0.2778 1.3111
C -0.8134 -1.4641 -0.7132
C -1.4141 -0.1600 -1.1501
O 0.6895 1.7485 0.6027
H 1.2354 0.2990 -0.7425
H 1.6929 -1.3374 1.0947
H -0.7893 2.5089 -0.2832
O 0.1470 2.4925 -0.5126
H -0.9477 0.3523 -1.9775
H 2.5540 0.1879 1.3676
H 1.0815 -0.1763 2.2780

Vibrational wavenumbers, cm⁻¹: 98, 140, 193, 213, 227, 255, 328, 379, 478, 550, 770, 827, 836, 869, 937, 943, 967, 1003, 1053, 1080, 1112, 1139, 1174, 1206, 1222, 1230, 1327, 1341, 1371, 1411, 1443, 1476, 1494, 1507, 1521, 3030, 3051, 3131, 3143, 3144, 3149, 3156, 3232, 3245, 3773
Zero-point energy: 3.978 eV
Entropy at 298.15 K (vibrations below 60 cm^-1 counted as 60): 363.7 J/(mol K)
Rotational constants (GHz): 3.465, 2.315, 1.507

## C#CC[C@H](Cl)CC[Si](C)(C)C, C9H17ClSi

28
C#CC[C@H](Cl)CC[Si](C)(C)C
H -0.0246 0.0250 3.5622
H 0.6901 1.0117 -1.0306
H 1.1008 -0.2081 2.2285
C -0.6908 2.3630 1.3530
H -1.3435 2.9042 0.6662
C 1.9443 -0.6281 -2.8892
Cl -0.5312 0.2209 -3.4999
H 0.3389 2.5231 1.0302
C -2.8712 0.3221 2.0085
H -3.1447 -0.7333 2.0465
H 4.2048 -2.7535 -0.8221
H -0.7999 2.8140 2.3405
H -1.2603 -1.2350 -0.2852
H -1.7259 0.3070 -0.9707
H 1.1485 -0.5329 -0.3281
Si -1.1195 0.5439 1.3989
C 0.5205 -0.6590 -2.3372
H 2.2976 0.4042 -2.9035
H -2.9928 0.7334 3.0117
C 3.5619 -2.1475 -1.4106
C 2.8453 -1.4544 -2.0880
H 0.1485 -1.6821 -2.3282
C -0.9832 -0.1759 -0.3296
C 0.4013 -0.0402 -0.9564
H 1.9406 -0.9839 -3.9188
H -3.5824 0.8270 1.3532
H -0.1375 -1.4189 2.5584
C 0.0644 -0.3467 2.5402

Vibrational wavenumbers, cm⁻¹: 18, 40, 69, 92, 98, 137, 147, 163, 164, 174, 188, 190, 224, 237, 264, 322, 338, 374, 416, 498, 617, 647, 651, 661, 675, 698, 702, 712, 722, 776, 786, 856, 860, 879, 884, 937, 964, 1045, 1059, 1100, 1154, 1195, 1236, 1272, 1288, 1289, 1296, 1322, 1345, 1358, 1394, 1456, 1459, 1461, 1462, 1472, 1473, 1477, 1480, 1485, 2175, 3010, 3025, 3026, 3027, 3027, 3055, 3058, 3076, 3093, 3107, 3108, 3108, 3109, 3110, 3110, 3111, 3462
Zero-point energy: 6.358 eV
Entropy at 298.15 K (vibrations below 60 cm^-1 counted as 60): 531.2 J/(mol K)
Rotational constants (GHz): 1.024, 0.415, 0.330

## C#CC(C)(OC)OC, C6H10O2

18
C#CC(C)(OC)OC
C -1.1680 -0.9663 1.0023
H -1.0774 -2.0422 0.8839
C -0.6553 -0.7510 -1.3946
H 1.9267 0.9743 -0.7148
C 1.9962 -0.1087 -0.6151
C -0.2683 1.7847 1.1487
H -0.2329 2.8443 0.9151
O 1.0209 -0.6039 0.2909
H -1.0786 1.6037 1.8563
H -0.8297 -0.6959 1.9994
H -1.2016 -1.5550 -3.4411
H 1.8823 -0.5679 -1.5976
O -0.4962 1.1202 -0.0840
H 2.9596 -0.3785 -0.1947
H -2.2068 -0.6742 0.8688
C -0.3046 -0.2764 -0.0397
H 0.6775 1.4780 1.5959
C -0.9437 -1.1854 -2.4799

Vibrational wavenumbers, cm⁻¹: 92, 109, 146, 160, 170, 214, 269, 289, 324, 398, 446, 514, 553, 627, 660, 670, 730, 901, 922, 1090, 1096, 1144, 1184, 1189, 1190, 1219, 1226, 1282, 1410, 1469, 1474, 1488, 1497, 1498, 1510, 1520, 1528, 2178, 3030, 3036, 3064, 3100, 3107, 3147, 3154, 3155, 3158, 3463
Zero-point energy: 4.079 eV
Entropy at 298.15 K (vibrations below 60 cm^-1 counted as 60): 395.1 J/(mol K)
Rotational constants (GHz): 2.565, 1.832, 1.513

## N#CC[C@H]1C=C1N, C5H6N2

13
N#CC[C@H]1C=C1N
H 0.1129 1.8699 -1.3327
C -0.4757 -0.2329 0.6804
C -0.1733 -1.4750 -0.1544
C 0.5697 0.3792 1.5803
C -0.6792 -1.3113 -1.5190
N 0.4020 2.0504 -0.3874
H -1.5317 -0.1437 0.9345
H 0.9041 -1.6311 -0.2047
H 1.2108 2.6400 -0.3000
C 0.3067 1.0037 0.4691
N -1.0737 -1.1052 -2.5867
H 1.0507 0.3211 2.5358
H -0.6233 -2.3651 0.2848

Vibrational wavenumbers, cm⁻¹: 38, 120, 218, 309, 361, 400, 425, 486, 508, 569, 642, 746, 873, 937, 991, 1031, 1056, 1113, 1142, 1227, 1306, 1333, 1393, 1473, 1648, 1866, 2288, 3058, 3061, 3113, 3307, 3583, 3696
Zero-point energy: 2.747 eV
Entropy at 298.15 K (vibrations below 60 cm^-1 counted as 60): 352.4 J/(mol K)
Rotational constants (GHz): 4.729, 1.960, 1.459